A distorted molecule: computed positions (pm) and forces (nN, ±0.014); atoms in the order of the SMILES, hydrogens last

**O[C@H](/C=C\C(F)(F)F)c1ccncc1**

Energy above the relaxed shape: 350 zJ

22
positions, forces
O -197.7 102.6 -25.7 -0.540 2.831 0.624
C -62.7 76.5 7.4 -1.731 -6.958 -7.476
C 19.3 107.7 -118.2 -5.964 -4.926 1.373
C 118.5 185.2 -114.1 9.479 5.793 -2.715
C 177.7 260.8 4.3 -6.354 -0.941 0.230
F 269.5 343.7 -21.7 5.366 1.279 -2.046
F 210.3 181.3 104.6 1.197 -0.947 0.778
F 82.1 343.2 52.6 -2.196 0.038 1.088
C -53.2 -78.8 32.8 -10.235 2.197 -3.794
C -181.9 -155.7 3.2 12.572 -3.503 4.635
C -154.6 -300.8 30.8 -6.680 5.856 -4.323
N -46.7 -359.5 61.1 6.585 1.896 2.689
C 61.2 -270.9 89.1 0.591 -7.977 0.825
C 61.5 -139.4 71.8 1.486 3.131 1.224
H -207.1 201.0 -28.5 0.051 -2.138 0.001
H -32.9 120.7 90.7 2.206 3.855 5.532
H -10.7 57.5 -213.1 0.138 0.789 1.639
H 177.6 207.9 -206.9 -1.022 -0.455 1.412
H -269.2 -119.0 -36.7 -2.600 1.338 -0.823
H -238.7 -361.3 1.5 -0.407 -1.007 0.446
H 152.0 -324.1 128.2 -1.592 0.941 -0.880
H 145.7 -73.9 99.8 -0.351 -1.093 -0.441